Bonds broken and formed, computed (isolated molecules, 298.15 K, bond dissociation enthalpies in kJ/mol, ±3 kJ/mol)

CC(=O)Nc1cccc(C=C[N+](=O)[O-])c1 + C → CC=Cc1cccc(NC(C)=O)c1 + O=[NH+][O-]: ΔH 20.3 kJ/mol
  broken: C-N in CC(=O)Nc1cccc(C=C[N+](=O)[O-])c1 302.5, C-H in C 438.0
  formed: C-C in CC=Cc1cccc(NC(C)=O)c1 425.7, N-H in O=[NH+][O-] 294.5

CC(=O)Nc1cccc(C=Cc2ccncc2)c1 + [H][H] → c1ccncc1 + C=Cc1cccc(NC(C)=O)c1: ΔH -7.3 kJ/mol
  broken: C-C in CC(=O)Nc1cccc(C=Cc2ccncc2)c1 490.1, H-H in [H][H] 435.4
  formed: C-H in c1ccncc1 468.2, C-H in C=Cc1cccc(NC(C)=O)c1 464.6

CC(=O)Oc1cccc(C=CCC#N)c1 + N → CC(=O)ON + N#CCC=Cc1ccccc1: ΔH 158.0 kJ/mol
  broken: O-C in CC(=O)Oc1cccc(C=CCC#N)c1 419.1, N-H in N 448.6
  formed: O-N in CC(=O)ON 238.4, C-H in N#CCC=Cc1ccccc1 471.3